Vibrations (calculated, gas phase, harmonic):

N#CC/C=C/C=C/c1cccs1, C10H9NS:

Vibrational wavenumbers, cm⁻¹: 33, 56, 57, 104, 114, 184, 223, 267, 305, 342, 359, 393, 485, 507, 583, 627, 688, 701, 708, 766, 769, 834, 871, 876, 886, 916, 955, 964, 1015, 1040, 1064, 1100, 1172, 1216, 1238, 1239, 1275, 1323, 1331, 1340, 1367, 1401, 1472, 1474, 1559, 1665, 1702, 2302, 3046, 3081, 3141, 3152, 3156, 3164, 3210, 3227, 3255
Zero-point energy: 100.5 kcal/mol
Entropy at 298.15 K (vibrations below 60 cm^-1 counted as 60): 455.8 J/(mol K)
Rotational constants (GHz): 2.880, 0.270, 0.247

N#CC/C=C\C=C/c1cccs1, C10H9NS:

Vibrational wavenumbers, cm⁻¹: 18, 31, 51, 85, 163, 182, 230, 243, 340, 356, 440, 470, 514, 560, 576, 587, 663, 712, 741, 758, 791, 812, 857, 872, 920, 930, 947, 979, 996, 1013, 1064, 1095, 1112, 1147, 1222, 1245, 1280, 1291, 1320, 1392, 1397, 1455, 1474, 1487, 1563, 1634, 1694, 2298, 3056, 3123, 3159, 3168, 3180, 3188, 3217, 3230, 3256
Zero-point energy: 100.9 kcal/mol
Entropy at 298.15 K (vibrations below 60 cm^-1 counted as 60): 450.9 J/(mol K)
Rotational constants (GHz): 2.941, 0.280, 0.265

N#Cc1ccc(/C=C/C=C/C(=O)O)cc1, C12H9NO2:

Vibrational wavenumbers, cm⁻¹: 18, 40, 49, 71, 117, 126, 172, 204, 235, 242, 325, 327, 405, 434, 474, 498, 544, 553, 557, 603, 654, 665, 723, 745, 747, 833, 847, 860, 869, 903, 959, 967, 980, 989, 1030, 1037, 1130, 1137, 1186, 1198, 1223, 1241, 1243, 1306, 1314, 1330, 1334, 1357, 1404, 1444, 1546, 1603, 1655, 1662, 1685, 1796, 2280, 3151, 3164, 3172, 3187, 3199, 3201, 3212, 3214, 3777
Zero-point energy: 113.2 kcal/mol
Entropy at 298.15 K (vibrations below 60 cm^-1 counted as 60): 491.5 J/(mol K)
Rotational constants (GHz): 3.287, 0.159, 0.151

N#Cc1ccc(/C=C/C=C\C(=O)O)cc1, C12H9NO2:

Vibrational wavenumbers, cm⁻¹: 25, 44, 51, 65, 131, 138, 150, 199, 258, 273, 319, 376, 406, 426, 478, 514, 553, 554, 559, 613, 655, 711, 717, 745, 764, 832, 849, 850, 867, 897, 902, 976, 989, 993, 1032, 1037, 1121, 1132, 1169, 1197, 1224, 1231, 1256, 1295, 1321, 1332, 1338, 1354, 1438, 1469, 1546, 1601, 1648, 1654, 1678, 1785, 2279, 3142, 3153, 3186, 3198, 3211, 3213, 3213, 3226, 3775
Zero-point energy: 113.4 kcal/mol
Entropy at 298.15 K (vibrations below 60 cm^-1 counted as 60): 489.5 J/(mol K)
Rotational constants (GHz): 2.031, 0.197, 0.179

N#Cc1ccc(/C=C\C=C/C(N)=O)cc1, C12H10N2O:

Vibrational wavenumbers, cm⁻¹: 28, 38, 39, 83, 111, 146, 151, 190, 225, 245, 315, 328, 397, 405, 417, 493, 505, 549, 551, 577, 615, 655, 695, 712, 748, 788, 806, 825, 831, 857, 862, 884, 981, 992, 1006, 1028, 1039, 1063, 1102, 1130, 1195, 1209, 1223, 1239, 1282, 1316, 1318, 1340, 1401, 1434, 1485, 1544, 1596, 1625, 1636, 1657, 1679, 1750, 2280, 3157, 3159, 3177, 3187, 3196, 3210, 3212, 3222, 3612, 3752
Zero-point energy: 120.8 kcal/mol
Entropy at 298.15 K (vibrations below 60 cm^-1 counted as 60): 495.5 J/(mol K)
Rotational constants (GHz): 1.996, 0.208, 0.193

N#Cc1ccc(/C=C\C=C\C(N)=O)cc1, C12H10N2O:

Vibrational wavenumbers, cm⁻¹: 30, 37, 54, 84, 115, 149, 156, 202, 232, 243, 268, 329, 393, 407, 415, 471, 496, 548, 553, 571, 633, 635, 659, 709, 733, 763, 789, 832, 857, 868, 884, 930, 980, 984, 996, 1033, 1039, 1076, 1116, 1132, 1198, 1212, 1224, 1234, 1271, 1317, 1320, 1344, 1380, 1432, 1456, 1545, 1598, 1628, 1647, 1658, 1684, 1758, 2280, 3150, 3160, 3169, 3186, 3189, 3202, 3211, 3216, 3608, 3747
Zero-point energy: 120.7 kcal/mol
Entropy at 298.15 K (vibrations below 60 cm^-1 counted as 60): 496.7 J/(mol K)
Rotational constants (GHz): 1.212, 0.245, 0.209